# Vibrations of CN(C)N1CCC([N+](=O)[O-])CC1, C7H15N3O2, calculated (isolated molecules, harmonic)

Frequencies (harmonic, cm-1): 19, 63, 103, 161, 182, 228, 249, 255, 279, 286, 313, 375, 401, 457, 484, 498, 535, 572, 733, 754, 778, 837, 870, 917, 952, 962, 1021, 1024, 1044, 1055, 1094, 1114, 1137, 1158, 1170, 1188, 1220, 1257, 1272, 1292, 1300, 1307, 1337, 1340, 1373, 1386, 1390, 1414, 1417, 1438, 1460, 1486, 1488, 1498, 1502, 1505, 1509, 1518, 1520, 1608, 2928, 2944, 2962, 2973, 3059, 3060, 3086, 3087, 3093, 3100, 3117, 3120, 3127, 3131, 3148
Zero-point energy: 147.3 kcal/mol
Entropy at 298.15 K (vibrations below 60 cm^-1 counted as 60): 446.7 J/(mol K)
Rotational constants (GHz): 2.485, 0.450, 0.444